# Geometry, calculated (gas phase, Å, at the energy minimum)

29
C8H11N3O5S2
N -0.8581 0.6957 -0.1861
H -1.5877 2.2471 1.5268
O 2.5481 -0.0331 -1.0391
H 2.4166 -3.2390 1.0537
H -2.7665 0.3309 2.3796
O -4.3713 -0.6143 0.2096
H 2.7646 3.3709 0.3398
C 0.8260 -2.3424 -1.6925
H -4.2632 1.2689 2.2456
C -3.2527 1.1497 1.8515
H 2.6834 -1.7105 0.5551
O -3.8901 1.6808 -0.6415
S -3.5453 0.5575 0.1740
C -0.0534 -1.2960 -1.0666
S -1.7299 -1.5982 -0.9551
N 2.0598 -2.4991 0.4690
C 1.9868 -2.9345 -0.9142
H -2.9742 3.1014 1.4319
C 0.2223 -0.0274 -0.6098
H 1.8217 -4.0114 -0.9532
O 0.5476 -2.7494 -2.7963
C 1.5802 0.5576 -0.6146
C 2.9071 2.3980 -0.1139
O 1.6105 1.7833 -0.1060
C -1.9367 -0.0202 -0.3112
H 3.2673 2.4948 -1.1343
H 3.6098 1.8017 0.4613
N -2.5046 2.3641 1.9404
H 2.8818 -2.7270 -1.5039
SMILES: COC(=O)c1nc(S(=O)(=O)CN)sc1C(=O)CN

41
C16H22F2O
H -2.8446 -1.7277 -0.5960
H 4.1165 0.3364 4.4566
H 1.2673 -1.7257 -2.2702
H 0.3383 -0.3381 -4.1000
H 1.6732 0.9533 -0.8549
C -0.9987 -0.0947 -2.4229
C 3.1782 1.3789 2.8301
C 1.1686 0.3787 1.9629
H 0.6135 1.1191 -3.1588
F 0.9153 -2.4305 0.5183
H 0.5033 -1.4079 2.9337
C -0.1966 -1.7521 0.1178
H 2.2320 -0.5973 -0.2467
C -2.4041 0.4068 -0.3283
H -2.5463 2.5696 -0.2314
H -0.5732 -2.2521 -0.7731
C 2.3262 -0.6501 3.7984
C 1.2602 -0.6393 2.9056
H -1.3073 -1.1421 -2.4706
C -3.1044 1.7271 -0.6391
H -4.2238 -0.7321 -0.1725
C 1.4526 -0.1165 -0.8345
C 1.4397 -0.6458 -2.2646
O 0.0845 0.4543 1.1095
C -0.9987 0.4032 -0.9747
C 2.1153 1.3976 1.9342
H -3.2038 1.8753 -1.7168
H 2.0057 2.1972 1.2155
H 3.9149 2.1694 2.8021
H -4.1065 1.7440 -0.2106
C 3.2901 0.3518 3.7607
C -3.3025 -0.7532 -0.7545
H -2.2637 0.3528 0.7509
H -1.7509 0.4653 -2.9815
H 2.3997 -1.4439 4.5283
H -0.6695 1.4477 -0.9993
C 0.3654 0.0565 -3.0834
H -3.5792 -0.6725 -1.8065
H 2.4231 -0.4891 -2.7087
C 0.1046 -0.2677 -0.1289
F -1.1144 -1.9066 1.1039
SMILES: CC(C)[C@@H]1CCCC[C@]1(Oc1ccccc1)C(F)F

45
C16H24BrNOS2
H 3.4166 -0.8785 -1.6463
H -5.1591 0.6116 2.4303
O -1.3226 -0.7559 -0.4173
H -1.6443 -1.0408 2.0252
C 3.4158 1.8008 -2.4675
H -3.6333 2.6117 2.4884
C 3.3618 -2.8438 -2.4496
C 2.0162 -2.4719 -1.8868
H 0.5095 -2.5744 -0.3377
H 4.1482 1.2195 -1.9117
C -0.7348 0.1403 3.6835
Br 2.5735 -2.1205 0.9359
H -4.1598 -0.0847 1.1585
N -0.1808 0.7461 0.8419
H -0.0446 -0.6996 -2.7336
H -2.4570 1.3793 -0.0384
C -1.7606 -0.1014 2.5640
H 0.5913 0.9031 -2.4499
H -3.5196 -0.9335 3.4576
H 2.5630 2.0359 -1.8324
C -2.3376 1.8931 0.9172
H 4.1885 -3.0541 -1.7862
H 3.8786 2.7333 -2.7810
C 1.3891 -1.9993 -0.6126
H 0.7262 1.1031 1.0891
C -3.1909 0.0374 3.0836
C 2.0675 -0.4972 -3.2892
H -1.9350 2.8871 0.7082
H -3.1963 0.7275 3.9321
C 1.0137 -0.5026 -0.8667
C 2.9116 -1.4093 -2.4466
H 1.7107 -1.0176 -4.1794
S 2.8989 0.9622 -3.9744
C -4.1460 0.5778 2.0286
H -4.4125 2.4241 0.9238
H 1.2286 -2.7364 -2.5868
S -0.5915 1.9101 3.2011
H 3.3246 -3.4473 -3.3452
H 1.8217 0.1128 -0.4691
H 0.2113 -0.3758 3.5386
C -3.6931 1.9699 1.6057
C 0.8309 -0.1584 -2.3745
C -1.3031 1.1104 1.7070
H -1.0984 -0.0077 4.6968
C -0.2769 -0.1865 -0.1346
SMILES: CS[C@@H]1C[C@@H](C(=O)N[C@@]23CCCC[C@@H]2CS3)[C@H](Br)[C@@H]2C[C@H]21

45
C16H24BrNOS2
H -1.6603 0.5986 4.6976
H 1.6409 0.3017 -2.1012
N -0.8121 -0.3762 0.7945
C -0.9005 1.1023 -2.4585
C 0.1092 -0.3100 -4.4251
H -0.3854 2.0168 -2.1739
H 2.0348 1.4270 3.7295
H -1.2800 -1.2147 0.4978
C -0.2861 0.4447 -0.1401
H 1.3462 1.4808 -3.9732
S -1.0207 -1.6533 3.1710
C 1.0293 1.4177 3.3040
H 2.0555 -3.7537 -2.9017
H -0.2262 -0.8198 -5.3182
H 1.4172 -0.2566 2.0106
C 0.8223 -1.1960 -3.4316
C 1.0726 -3.7754 -2.4342
C 0.5495 1.1155 -4.6066
H 0.5382 1.5264 -5.6044
H 0.0545 3.0209 4.3366
H -1.6535 1.0199 -4.5258
H 1.8197 -1.4362 -3.8079
C 0.7080 0.0256 2.7874
C 0.9401 -0.5356 -2.0604
Br -2.7751 1.4765 -2.0205
C 0.0167 1.9315 4.3379
H 1.0421 2.0787 2.4378
C -0.4216 -0.0348 -1.5722
H 1.3493 -1.2452 -1.3400
O 0.3100 1.4765 0.1376
H 1.1476 -3.4567 -1.3970
H -2.1322 2.2401 4.3333
S -0.0938 -2.7701 -3.3680
H -1.1329 -0.8608 -1.6369
H -2.6799 0.7528 2.4455
C -1.4240 1.4568 4.0659
C -0.7328 -0.1059 2.2203
H 0.6946 -4.7946 -2.4580
H -1.4234 1.8824 1.9420
C 0.5925 -1.0953 3.8383
C -1.6434 1.0495 2.6144
H 0.4881 -0.7331 4.8586
H 0.3111 1.6204 5.3411
C -0.7681 0.8212 -3.9420
H 1.3623 -1.8600 3.7956
SMILES: CS[C@@H]1C[C@@H](C(=O)N[C@]23CCCC[C@H]2CS3)[C@H](Br)[C@H]2C[C@H]21